Electron affinities of radicals (computed, isolated molecules, 298.15 K, ±2 kJ/mol)

{"radical": "CC(C)(C)CC(=O)N[CH]C(=O)O", "anion": "CC(C)(C)CC(=O)N[CH-]C(=O)O", "electron_affinity_kj_per_mol": 173}
{"radical": "CC(C)(C)[CH]C(=O)NCC(=O)O", "anion": "CC(C)(C)[CH-]C(=O)NCC(=O)O", "electron_affinity_kj_per_mol": 242}
{"radical": "[CH2]C(=O)Oc1nc(C=C)co1", "anion": "C=Cc1coc(OC([CH2-])=O)n1", "electron_affinity_kj_per_mol": 243}
{"radical": "CC(C)(C)CC(=O)[N]CC(=O)O", "anion": "CC(C)(C)CC(=O)[N-]CC(=O)O", "electron_affinity_kj_per_mol": 362}
{"radical": "CC(C)(C)CC(=O)NCC([O])=O", "anion": "CC(C)(C)CC(=O)NCC(=O)[O-]", "electron_affinity_kj_per_mol": 391}